**Conformers, calculated (gas phase, atoms numbered as in the SMILES, hydrogens last, machine-learned potential, ±0.1 kcal/mol)**

**NCCOC(=O)NCN**

| conformer | shape | ΔE (kcal/mol) |
| --- | --- | --- |
| 1 | H10-N1-C2-C3 -56°; N1-C2-C3-O4 62°; C2-C3-O4-C5 -176°; C3-O4-C5-O6 0°; O4-C5-N7-C8 -173° | 0.00 |
| 2 | H10-N1-C2-C3 66°; N1-C2-C3-O4 54°; C2-C3-O4-C5 75°; C3-O4-C5-O6 13°; O4-C5-N7-C8 21° | 0.42 |
| 3 | H10-N1-C2-C3 -61°; N1-C2-C3-O4 -63°; C2-C3-O4-C5 175°; C3-O4-C5-O6 0°; O4-C5-N7-C8 -168° | 1.02 |
| 4 | H10-N1-C2-C3 -178°; N1-C2-C3-O4 -66°; C2-C3-O4-C5 178°; C3-O4-C5-O6 0°; O4-C5-N7-C8 167° | 1.10 |
| 5 | H10-N1-C2-C3 -60°; N1-C2-C3-O4 -59°; C2-C3-O4-C5 -85°; C3-O4-C5-O6 -2°; O4-C5-N7-C8 167° | 1.11 |

**O=C(O)Cc1cccc(/C=C\S)c1**

| conformer | shape | ΔE (kcal/mol) |
| --- | --- | --- |
| 1 | O1-C2-O3-H14 -1°; O1-C2-C4-C5 -14°; C2-C4-C5-C6 -116°; C8-C9-C10-C11 138°; C10-C11-S12-H22 -5° | 0.00 |
| 2 | O1-C2-O3-H14 0°; O1-C2-C4-C5 111°; C2-C4-C5-C6 -89°; C8-C9-C10-C11 139°; C10-C11-S12-H22 -6° | 0.84 |
| 3 | O1-C2-O3-H14 0°; O1-C2-C4-C5 8°; C2-C4-C5-C6 -69°; C8-C9-C10-C11 136°; C10-C11-S12-H22 -9° | 1.51 |
| 4 | O1-C2-O3-H14 0°; O1-C2-C4-C5 1°; C2-C4-C5-C6 -78°; C8-C9-C10-C11 -47°; C10-C11-S12-H22 -7° | 1.77 |

**CP(C)C(=O)CC(=O)OC(F)(F)F**

| conformer | shape | ΔE (kcal/mol) |
| --- | --- | --- |
| 1 | C1-P2-C4-O5 -130°; P2-C4-C6-C7 168°; C4-C6-C7-O8 103°; C6-C7-O9-C10 176°; C7-O9-C10-F11 63° | 0.00 |
| 2 | C1-P2-C4-O5 -136°; P2-C4-C6-C7 -96°; C4-C6-C7-O8 3°; C6-C7-O9-C10 -180°; C7-O9-C10-F11 -61° | 0.02 |
| 3 | C1-P2-C4-O5 30°; P2-C4-C6-C7 -170°; C4-C6-C7-O8 97°; C6-C7-O9-C10 176°; C7-O9-C10-F11 63° | 0.14 |
| 4 | C1-P2-C4-O5 -132°; P2-C4-C6-C7 -86°; C4-C6-C7-O8 125°; C6-C7-O9-C10 178°; C7-O9-C10-F11 -61° | 0.40 |
| 5 | C1-P2-C4-O5 -22°; P2-C4-C6-C7 -108°; C4-C6-C7-O8 92°; C6-C7-O9-C10 174°; C7-O9-C10-F11 -179° | 0.44 |

**O=C(NCC(F)(F)F)OCF**

| conformer | shape | ΔE (kcal/mol) |
| --- | --- | --- |
| 1 | O1-C2-N3-C4 5°; C2-N3-C4-C5 104°; N3-C4-C5-F6 60°; O1-C2-O9-C10 7°; C2-O9-C10-F11 85° | 0.00 |
| 2 | O1-C2-N3-C4 -174°; C2-N3-C4-C5 94°; N3-C4-C5-F6 -61°; O1-C2-O9-C10 -6°; C2-O9-C10-F11 -87° | 1.73 |
| 3 | O1-C2-N3-C4 -171°; C2-N3-C4-C5 93°; N3-C4-C5-F6 60°; O1-C2-O9-C10 7°; C2-O9-C10-F11 86° | 2.12 |
| 4 | O1-C2-N3-C4 7°; C2-N3-C4-C5 101°; N3-C4-C5-F6 179°; O1-C2-O9-C10 0°; C2-O9-C10-F11 179° | 2.22 |